Condensation of the acid with methylamine with CN by substituent (computed, isolated molecules, 298.15 K, ±0.6 kcal/mol)

substituent: molecule, product, reaction enthalpy (kcal/mol)
dihydroxyboryl: CC#CN(B(O)O)C(=O)O, CC#CN(B(O)O)C(=O)NC + O, -11.1
nitro: CC#CN(C(=O)O)[N+](=O)[O-], CC#CN(C(=O)NC)[N+](=O)[O-] + O, -10.2
trifluoromethyl: CC#CN(C(=O)O)C(F)(F)F, CC#CN(C(=O)NC)C(F)(F)F + O, -9.8
cyanomethyl: CC#CN(CC#N)C(=O)O, CC#CN(CC#N)C(=O)NC + O, -9.6
4-cyanophenyl: CC#CN(C(=O)O)c1ccc(C#N)cc1, CC#CN(C(=O)NC)c1ccc(C#N)cc1 + O, -9.4
4-chlorophenyl: CC#CN(C(=O)O)c1ccc(Cl)cc1, CC#CN(C(=O)NC)c1ccc(Cl)cc1 + O, -9.0
H: CC#CNC(=O)O, CC#CNC(=O)NC + O, -8.4